Proton affinities, computed (gas phase, 298.15 K, ±2 kJ/mol):

CC(=O)NCC(=O)CC(F)(F)F

| ion formed | atom | proton affinity (kJ/mol) |
| --- | --- | --- |
| CC(=[OH+])NCC(=O)CC(F)(F)F | O | 887 |

COc1nc(C=O)c[nH]1

| ion formed | atom | proton affinity (kJ/mol) |
| --- | --- | --- |
| COc1[nH]cc(C=O)[nH+]1 | N | 926 |
| COc1nc(C=[OH+])c[nH]1 | O | 896 |
| C[OH+]c1nc(C=O)c[nH]1 | O | 707 |

OCc1cccc(-c2ccccc2)c1F

| ion formed | atom | proton affinity (kJ/mol) |
| --- | --- | --- |
| [OH2+]Cc1cccc(-c2ccccc2)c1F | O | 809 |

O=CCC(=O)CC(=O)O

| ion formed | atom | proton affinity (kJ/mol) |
| --- | --- | --- |
| O=CCC(=O)CC(O)=[OH+] | O | 844 |
| O=CCC(=[OH+])CC(=O)O | O | 843 |
| O=C(O)CC(=O)CC=[OH+] | O | 831 |